## Computed enthalpies of isomers (isolated molecules, 298.15 K)

### C16H22N4O2S (±0.014 eV)

isomer: enthalpy above the lowest of these (eV)
- CS[C@@H]1C[C@@H]2[C@@H]1[C@@H](NC(C)=O)CC[C@@H]2NC(=O)c1cccnn1: 0.238
- CS[C@@H]1C[C@@H]2[C@H]1[C@@H](NC(C)=O)CC[C@H]2NC(=O)c1cccnn1: 0.000
- CS[C@@H]1C[C@H]2[C@@H]1[C@@H](NC(C)=O)CC[C@@H]2NC(=O)c1cccnn1: 0.004
- CS[C@@H]1C[C@H]2[C@@H]1[C@@H](NC(C)=O)CC[C@H]2NC(=O)c1cccnn1: 0.105

### C9H8FNO (±0.02 eV)

- OCc1ccc2c(F)c[nH]c2c1: 0.050
- N#C[C@@H](O)Cc1ccc(F)cc1: 0.125
- Fc1ccc(C2=NCCO2)cc1: 0.000
- C[C@@](O)(C#N)c1ccc(F)cc1: 0.057

### C14H26N2O4S2 (±0.014 eV)

- CCO[C@@H]1SCS[C@@H](O)[C@@H]1CC(=O)[C@H]1CNCO[C@H]1N(C)C: 0.514
- CCO[C@@H]1SCS[C@@H](O)[C@@H]1CC(=O)[C@H]1CNCO[C@@H]1N(C)C: 0.076
- CCO[C@@H]1SCS[C@@H](O)[C@H]1CC(=O)[C@H]1CNCO[C@H]1N(C)C: 0.181
- CCO[C@@H]1SCS[C@@H](O)[C@@H]1CC(=O)[C@@H]1CNCO[C@H]1N(C)C: 0.000

### C11H11NO3 (±0.011 eV)

- CC(=O)[C@@H]1C(=O)N[C@H]1Oc1ccccc1: 0.000
- CC(=O)[C@@H]1C(=O)N[C@@H]1Oc1ccccc1: 0.134